**Calculated vibrations (gas phase, harmonic)**

O=C1N[C@@H]([N+](=O)[O-])[C@H]1c1ccc([N+](=O)[O-])cc1, C9H7N3O5:

Vibrational wavenumbers, cm⁻¹: 18, 43, 50, 53, 63, 105, 118, 203, 226, 294, 310, 334, 388, 415, 426, 481, 502, 526, 540, 611, 640, 666, 700, 726, 736, 760, 810, 834, 848, 868, 879, 935, 961, 986, 995, 1006, 1037, 1084, 1125, 1134, 1150, 1177, 1205, 1218, 1293, 1318, 1343, 1349, 1358, 1382, 1387, 1401, 1449, 1539, 1589, 1627, 1653, 1656, 1887, 3105, 3149, 3190, 3203, 3238, 3238, 3628
Zero-point energy: 104.6 kcal/mol
Entropy at 298.15 K (vibrations below 60 cm^-1 counted as 60): 508.4 J/(mol K)
Rotational constants (GHz): 0.966, 0.275, 0.254

Nc1ccc([C@@H](O)[C@H](O)C[SiH3])cc1, C9H15NO2Si:

Vibrational wavenumbers, cm⁻¹: 40, 45, 70, 89, 123, 153, 179, 196, 265, 284, 285, 315, 333, 381, 416, 426, 448, 462, 507, 538, 550, 584, 632, 646, 661, 743, 765, 814, 833, 841, 846, 871, 947, 954, 961, 975, 978, 983, 1030, 1039, 1075, 1094, 1119, 1144, 1155, 1195, 1210, 1234, 1260, 1307, 1309, 1315, 1350, 1355, 1382, 1411, 1422, 1459, 1473, 1559, 1633, 1657, 1675, 2235, 2244, 2276, 2984, 3014, 3034, 3093, 3167, 3172, 3183, 3193, 3568, 3670, 3808, 3842
Zero-point energy: 142.2 kcal/mol
Entropy at 298.15 K (vibrations below 60 cm^-1 counted as 60): 496.7 J/(mol K)
Rotational constants (GHz): 1.165, 0.360, 0.309

C/N=C(\CCO)COC, C6H13NO2:

Vibrational wavenumbers, cm⁻¹: 36, 55, 99, 102, 142, 178, 223, 254, 293, 320, 407, 432, 465, 566, 662, 698, 793, 888, 923, 956, 991, 1034, 1088, 1100, 1108, 1119, 1164, 1189, 1205, 1230, 1240, 1298, 1319, 1358, 1394, 1398, 1432, 1470, 1480, 1481, 1494, 1498, 1503, 1515, 1521, 1523, 1704, 2990, 3021, 3023, 3048, 3053, 3088, 3091, 3095, 3109, 3116, 3135, 3148, 3664
Zero-point energy: 121.4 kcal/mol
Entropy at 298.15 K (vibrations below 60 cm^-1 counted as 60): 428.3 J/(mol K)
Rotational constants (GHz): 1.767, 1.413, 0.964

CN(C)c1cnn[nH]1, C4H8N4:

Vibrational wavenumbers, cm⁻¹: 45, 170, 196, 218, 260, 371, 387, 488, 498, 624, 700, 713, 787, 954, 992, 1046, 1063, 1082, 1127, 1134, 1177, 1217, 1255, 1296, 1367, 1401, 1452, 1463, 1479, 1501, 1507, 1510, 1522, 1645, 2990, 2993, 3092, 3102, 3137, 3146, 3290, 3687
Zero-point energy: 83.0 kcal/mol
Entropy at 298.15 K (vibrations below 60 cm^-1 counted as 60): 360.4 J/(mol K)
Rotational constants (GHz): 4.751, 1.635, 1.251